Enthalpies of homolysis (calculated, isolated molecules, 298.15 K, ±2 kJ/mol)

**CCCN(C)C(=O)CC(=O)OC**

bond: radicals formed | enthalpy of homolysis (kJ/mol)
C-C: methyl radical, [CH3] + [CH2]CN(C)C(=O)CC(=O)OC | 377.5
C-C: ethyl radical, [CH2]C + [CH2]N(C)C(=O)CC(=O)OC | 344.1
C-N: [CH2]CC + C[N]C(=O)CC(=O)OC | 380.2
C-N: CCC[N]C(=O)CC(=O)OC + methyl radical, [CH3] | 367.1
C-N: CCC[N]C + COC(=O)C[C]=O | 384.1
C-C: CCCN(C)[C]=O + [CH2]C(=O)OC | 335.4
C-C: [CH2]C(=O)N(C)CCC + CO[C]=O | 373.6
C-O: CCCN(C)C(=O)C[C]=O + methoxy radical, C[O] | 424.3
C-O: CCCN(C)C(=O)CC([O])=O + methyl radical, [CH3] | 368.7
C-H: [CH2]CCN(C)C(=O)CC(=O)OC + hydrogen atom, [H] | 424.4
C-H: C[CH]CN(C)C(=O)CC(=O)OC + hydrogen atom, [H] | 411.0
C-H: CC[CH]N(C)C(=O)CC(=O)OC + hydrogen atom, [H] | 391.3
C-H: [CH2]N(CCC)C(=O)CC(=O)OC + hydrogen atom, [H] | 387.1
C-H: CCCN(C)C(=O)[CH]C(=O)OC + hydrogen atom, [H] | 396.0
C-H: [CH2]OC(=O)CC(=O)N(C)CCC + hydrogen atom, [H] | 416.0

**CCCN(C)C(=O)CC(C)(C)C**

C-C: methyl radical, [CH3] + [CH2]CN(C)C(=O)CC(C)(C)C | 379.7
C-C: ethyl radical, [CH2]C + [CH2]N(C)C(=O)CC(C)(C)C | 338.1
C-N: [CH2]CC + C[N]C(=O)CC(C)(C)C | 373.8
C-N: CCC[N]C(=O)CC(C)(C)C + methyl radical, [CH3] | 366.7
C-N: CCC[N]C + CC(C)(C)C[C]=O | 372.3
C-C: CCCN(C)[C]=O + [CH2]C(C)(C)C | 354.2
C-C: [CH2]C(=O)N(C)CCC + tert-butyl radical, C[C](C)C | 346.7
C-C: CCCN(C)C(=O)C[C](C)C + methyl radical, [CH3] | 360.1
C-H: [CH2]CCN(C)C(=O)CC(C)(C)C + hydrogen atom, [H] | 424.7
C-H: C[CH]CN(C)C(=O)CC(C)(C)C + hydrogen atom, [H] | 413.1
C-H: CC[CH]N(C)C(=O)CC(C)(C)C + hydrogen atom, [H] | 390.1
C-H: [CH2]N(CCC)C(=O)CC(C)(C)C + hydrogen atom, [H] | 386.5
C-H: CCCN(C)C(=O)[CH]C(C)(C)C + hydrogen atom, [H] | 397.5
C-H: [CH2]C(C)(C)CC(=O)N(C)CCC + hydrogen atom, [H] | 428.3

**CCCN(C)C(=O)CC(C)=O**

C-C: methyl radical, [CH3] + [CH2]CN(C)C(=O)CC(C)=O | 379.5
C-C: ethyl radical, [CH2]C + [CH2]N(C)C(=O)CC(C)=O | 345.3
C-N: [CH2]CC + C[N]C(=O)CC(C)=O | 384.0
C-N: CCC[N]C(=O)CC(C)=O + methyl radical, [CH3] | 380.1
C-N: CCC[N]C + CC(=O)C[C]=O | 387.0
C-C: CCCN(C)[C]=O + [CH2]C(C)=O | 334.7
C-C: [CH2]C(=O)N(C)CCC + acetyl radical, C[C]=O | 338.7
C-C: CCCN(C)C(=O)C[C]=O + methyl radical, [CH3] | 365.7
C-H: [CH2]CCN(C)C(=O)CC(C)=O + hydrogen atom, [H] | 425.8
C-H: C[CH]CN(C)C(=O)CC(C)=O + hydrogen atom, [H] | 413.7
C-H: CC[CH]N(C)C(=O)CC(C)=O + hydrogen atom, [H] | 394.2
C-H: [CH2]N(CCC)C(=O)CC(C)=O + hydrogen atom, [H] | 386.8
C-H: CCCN(C)C(=O)[CH]C(C)=O + hydrogen atom, [H] | 393.1
C-H: [CH2]C(=O)CC(=O)N(C)CCC + hydrogen atom, [H] | 402.4

**CCCN(C)C(=O)CC(C)C**

C-C: methyl radical, [CH3] + [CH2]CN(C)C(=O)CC(C)C | 379.0
C-C: ethyl radical, [CH2]C + [CH2]N(C)C(=O)CC(C)C | 338.6
C-N: [CH2]CC + C[N]C(=O)CC(C)C | 375.9
C-N: CCC[N]C(=O)CC(C)C + methyl radical, [CH3] | 370.1
C-N: CCC[N]C + CC(C)C[C]=O | 377.3
C-C: CCCN(C)[C]=O + [CH2]C(C)C | 357.8
C-C: [CH2]C(=O)N(C)CCC + isopropyl radical, C[CH]C | 356.2
C-C: C[CH]CC(=O)N(C)CCC + methyl radical, [CH3] | 370.7
C-H: [CH2]CCN(C)C(=O)CC(C)C + hydrogen atom, [H] | 425.2
C-H: C[CH]CN(C)C(=O)CC(C)C + hydrogen atom, [H] | 413.2
C-H: CC[CH]N(C)C(=O)CC(C)C + hydrogen atom, [H] | 393.8
C-H: [CH2]N(CCC)C(=O)CC(C)C + hydrogen atom, [H] | 383.0
C-H: CCCN(C)C(=O)[CH]C(C)C + hydrogen atom, [H] | 396.7
C-H: CCCN(C)C(=O)C[C](C)C + hydrogen atom, [H] | 405.2
C-H: [CH2]C(C)CC(=O)N(C)CCC + hydrogen atom, [H] | 425.2

**CCCN(C)C(=O)CC(N)=O**

C-C: methyl radical, [CH3] + [CH2]CN(C)C(=O)CC(N)=O | 380.1
C-C: ethyl radical, [CH2]C + [CH2]N(C)C(=O)CC(N)=O | 343.5
C-N: [CH2]CC + C[N]C(=O)CC(N)=O | 383.1
C-N: CCC[N]C(=O)CC(N)=O + methyl radical, [CH3] | 376.3
C-N: CCC[N]C + NC(=O)C[C]=O | 390.9
C-C: CCCN(C)[C]=O + [CH2]C(N)=O | 352.3
C-C: [CH2]C(=O)N(C)CCC + N[C]=O | 362.0
C-N: CCCN(C)C(=O)C[C]=O + amino radical, [NH2] | 432.3
C-H: [CH2]CCN(C)C(=O)CC(N)=O + hydrogen atom, [H] | 424.5
C-H: C[CH]CN(C)C(=O)CC(N)=O + hydrogen atom, [H] | 413.1
C-H: CC[CH]N(C)C(=O)CC(N)=O + hydrogen atom, [H] | 394.4
C-H: [CH2]N(CCC)C(=O)CC(N)=O + hydrogen atom, [H] | 388.0
C-H: CCCN(C)C(=O)[CH]C(N)=O + hydrogen atom, [H] | 390.1
N-H: CCCN(C)C(=O)CC([NH])=O + hydrogen atom, [H] | 479.4

**CCCN(C)C(=O)CC1CC1**

C-C: methyl radical, [CH3] + [CH2]CN(C)C(=O)CC1CC1 | 379.1
C-C: ethyl radical, [CH2]C + [CH2]N(C)C(=O)CC1CC1 | 344.9
C-N: [CH2]CC + C[N]C(=O)CC1CC1 | 374.3
C-N: CCC[N]C(=O)CC1CC1 + methyl radical, [CH3] | 369.5
C-N: CCC[N]C + O=[C]CC1CC1 | 376.0
C-C: CCCN(C)[C]=O + [CH2]C1CC1 | 342.0
C-C: [CH2]C(=O)N(C)CCC + [CH]1CC1 | 397.1
C-H: [CH2]CCN(C)C(=O)CC1CC1 + hydrogen atom, [H] | 424.2
C-H: C[CH]CN(C)C(=O)CC1CC1 + hydrogen atom, [H] | 412.3
C-H: CC[CH]N(C)C(=O)CC1CC1 + hydrogen atom, [H] | 389.2
C-H: [CH2]N(CCC)C(=O)CC1CC1 + hydrogen atom, [H] | 383.1
C-H: CCCN(C)C(=O)[CH]C1CC1 + hydrogen atom, [H] | 380.5
C-H: CCCN(C)C(=O)C[C]1CC1 + hydrogen atom, [H] | 443.0
C-H: CCCN(C)C(=O)CC1[CH]C1 + hydrogen atom, [H] | 455.9

**CCCN(C)C(=O)CC=O**

C-C: methyl radical, [CH3] + [CH2]CN(C)C(=O)CC=O | 377.7
C-C: ethyl radical, [CH2]C + [CH2]N(C)C(=O)CC=O | 342.4
C-N: [CH2]CC + C[N]C(=O)CC=O | 381.2
C-N: CCC[N]C(=O)CC=O + methyl radical, [CH3] | 376.3
C-N: CCC[N]C + O=[C]CC=O | 384.9
C-C: CCCN(C)[C]=O + [CH2]C=O | 324.0
C-C: [CH2]C(=O)N(C)CCC + formyl radical, [CH]=O | 333.4
C-H: [CH2]CCN(C)C(=O)CC=O + hydrogen atom, [H] | 424.0
C-H: C[CH]CN(C)C(=O)CC=O + hydrogen atom, [H] | 414.1
C-H: CC[CH]N(C)C(=O)CC=O + hydrogen atom, [H] | 391.7
C-H: [CH2]N(CCC)C(=O)CC=O + hydrogen atom, [H] | 386.4
C-H: CCCN(C)C(=O)[CH]C=O + hydrogen atom, [H] | 381.5
C-H: CCCN(C)C(=O)C[C]=O + hydrogen atom, [H] | 380.4

**CCCN(C)C(=O)CCN**

C-C: methyl radical, [CH3] + [CH2]CN(C)C(=O)CCN | 378.3
C-C: ethyl radical, [CH2]C + [CH2]N(C)C(=O)CCN | 339.8
C-N: [CH2]CC + C[N]C(=O)CCN | 378.9
C-N: CCC[N]C(=O)CCN + methyl radical, [CH3] | 372.9
C-N: CCC[N]C + NCC[C]=O | 382.6
C-C: CCCN(C)[C]=O + [CH2]CN | 365.9
C-C: [CH2]C(=O)N(C)CCC + [CH2]N | 340.4
C-N: [CH2]CC(=O)N(C)CCC + amino radical, [NH2] | 367.3
C-H: [CH2]CCN(C)C(=O)CCN + hydrogen atom, [H] | 424.4
C-H: C[CH]CN(C)C(=O)CCN + hydrogen atom, [H] | 413.1
C-H: CC[CH]N(C)C(=O)CCN + hydrogen atom, [H] | 403.3
C-H: [CH2]N(CCC)C(=O)CCN + hydrogen atom, [H] | 384.2
C-H: CCCN(C)C(=O)[CH]CN + hydrogen atom, [H] | 402.5
C-H: CCCN(C)C(=O)C[CH]N + hydrogen atom, [H] | 388.2
N-H: CCCN(C)C(=O)CC[NH] + hydrogen atom, [H] | 423.4